## Calculated enthalpies of isomers (isolated molecules, 298.15 K)

### C5H10O5S (±0.9 kJ/mol)

isomer: relative enthalpy (kJ/mol)
C[S@](=O)[C@H](O)[C@@H](O)CC(=O)O: 3
C[S@](=O)[C@@H](O)[C@@H](O)CC(=O)O: 2
C[S@](=O)[C@@H](O)[C@H](O)CC(=O)O: 0
C[S@](=O)[C@H](O)[C@H](O)CC(=O)O: 2

### C7H14O2S (±1.9 kJ/mol)

C[S@](=O)C[C@@H](CO)C1CC1: 125
CS(=O)(=O)CCCC1CC1: 75
C=CC[C@H](O)[C@H](O)CSC: 40
COCSC(=O)CC(C)C: 0

### C13H21NO5S (±1.3 kJ/mol)

CN[C@H]1[C@H](C(=O)OC)C[C@H]1S(=O)(=O)C1(C=O)CCCC1: 7
CN[C@H]1[C@H](C(=O)OC)C[C@@H]1S(=O)(=O)C1(C=O)CCCC1: 4
CN[C@H]1[C@@H](C(=O)OC)C[C@H]1S(=O)(=O)C1(C=O)CCCC1: 21
CN[C@@H]1[C@H](C(=O)OC)C[C@H]1S(=O)(=O)C1(C=O)CCCC1: 0